**Reaction thermochemistry, calculated (gas phase, 298.15 K, from a machine-learned potential, ±0.04 eV)**

reaction,reaction enthalpy (eV),ΔG (eV)
O=[N+]([O-])c1ccc2c(c1)C(CCCC1CCCCCC1)CC2 + O -> c1ccc2c(c1)CCC2CCCC1CCCCCC1 + O[N+](=O)[O-],1.363,1.313
Clc1cccc2c1CCC2CCCC1CCCCCC1 + Cl -> c1ccc2c(c1)CCC2CCCC1CCCCCC1 + ClCl,1.315,1.309
CC1CCCCCC1 + CCCC1CCc2ccccc21 -> c1ccc2c(c1)CCC2CCCC1CCCCCC1 + C,-0.094,0.077
ClC1CC(CCCC2CCCCCC2)c2ccccc21 + Cl -> c1ccc2c(c1)CCC2CCCC1CCCCCC1 + ClCl,1.329,1.340
NCCC(NO)Oc1ccccc1 -> NCCC(=NO)Oc1ccccc1 + [H][H],0.554,0.114
NCCC(=NO)Oc1ccc([N+](=O)[O-])cc1 + O -> NCCC(=NO)Oc1ccccc1 + O[N+](=O)[O-],1.360,1.280
NCCC(=NO)Oc1ccccc1[N+](=O)[O-] + O -> NCCC(=NO)Oc1ccccc1 + O[N+](=O)[O-],1.214,1.063
CCC(=NO)Oc1ccccc1 + CN -> NCCC(=NO)Oc1ccccc1 + C,-0.225,-0.128
CC(=O)NN1CCC(C#N)C(Cl)C1=O + Cl -> CC(=O)NN1CCC(C#N)CC1=O + ClCl,1.072,1.045
CC(=O)O + N#CC1CCN(N)C(=O)C1 -> CC(=O)NN1CCC(C#N)CC1=O + O,-0.103,-0.004
CC(=O)NN1CCC(Cl)(C#N)CC1=O + Cl -> CC(=O)NN1CCC(C#N)CC1=O + ClCl,1.104,1.079
C#N + CC(=O)NN1CCC(C)CC1=O -> CC(=O)NN1CCC(C#N)CC1=O + C,-0.310,-0.291
CCCNS(=O)(=O)c1cccc(C(C)(O)OC)c1 -> CCCNS(=O)(=O)c1cccc(C(C)=O)c1 + CO,0.336,-0.236
CCCNS(=O)(=O)c1cccc(C(C)=O)c1Cl + Cl -> CCCNS(=O)(=O)c1cccc(C(C)=O)c1 + ClCl,0.960,0.934
CCCNS(=O)(=O)c1ccc([N+](=O)[O-])c(C(C)=O)c1 + O -> CCCNS(=O)(=O)c1cccc(C(C)=O)c1 + O[N+](=O)[O-],0.957,0.914
CCCNS(=O)(=O)c1cccc(C(C)(O)C#N)c1 -> CCCNS(=O)(=O)c1cccc(C(C)=O)c1 + C#N,0.326,-0.175